## Calculated bond dissociation enthalpies (isolated molecules, 298.15 K, ±2 kJ/mol)

### CCC(Br)c1cccs1

| bond | radicals formed | bond dissociation enthalpy (kJ/mol) |
| --- | --- | --- |
| C-Br | CC[CH]c1cccs1 + [Br] | 235.1 |
| C-C | [CH2]C + Br[CH]c1cccs1 | 317.8 |
| C-H | CC[C](Br)c1cccs1 + [H] | 352.9 |
| C-C | [CH3] + [CH2]C(Br)c1cccs1 | 370.2 |
| C-H | C[CH]C(Br)c1cccs1 + [H] | 408.8 |
| C-H | [CH2]CC(Br)c1cccs1 + [H] | 426.0 |
| C-C | CC[CH]Br + [c]1cccs1 | 446.7 |
| C-H | CCC(Br)c1c[c]cs1 + [H] | 484.0 |
| C-H | CCC(Br)c1[c]ccs1 + [H] | 484.3 |
| C-H | CCC(Br)c1cc[c]s1 + [H] | 492.2 |

### O=CN1CCC(C2CC2)CC1=O

| bond | radicals formed | bond dissociation enthalpy (kJ/mol) |
| --- | --- | --- |
| C-H | O=CN1CCC(C2CC2)[CH]C1=O + [H] | 387.5 |
| C-H | O=CN1[CH]CC(C2CC2)CC1=O + [H] | 390.9 |
| C-H | O=CN1CC[C](C2CC2)CC1=O + [H] | 399.1 |
| C-H | O=[C]N1CCC(C2CC2)CC1=O + [H] | 406.4 |
| C-C | O=CN1CC[CH]CC1=O + [CH]1CC1 | 408.0 |
| C-N | [CH]=O + O=C1CC(C2CC2)CC[N]1 | 416.0 |
| C-H | O=CN1C[CH]C(C2CC2)CC1=O + [H] | 417.9 |
| C-H | O=CN1CCC([C]2CC2)CC1=O + [H] | 447.0 |
| C-H | O=CN1CCC(C2[CH]C2)CC1=O + [H] | 456.4 |